## Calculated enthalpies of isomers (gas phase, 298.15 K, ±0.9 kJ/mol)

### C13H16N2

isomer: ΔH relative to the lowest isomer listed (kJ/mol)
CC/C=C/N(C)Cc1ccc(C#N)cc1: 0.0
CC/C=C\N(C)Cc1ccc(C#N)cc1: 13.3

### C7H13NO

CCCN(C)/C=C/C=O: 0.0
CCCN(C)/C=C\C=O: 21.5

### C8H13OPS

C=C[C@H](C=O)S/C=C/P(C)C: 0.0
C=C[C@H](C=O)S/C=C\P(C)C: 1.3